# Reaction enthalpies from bond strengths (computed, isolated molecules, 298.15 K, bond dissociation enthalpies in kJ/mol, ±2 kJ/mol)

CC(O)c1cccs1 + hydrogen peroxide (OO) → 2-hydroxythiophene (Oc1cccs1) + CC(O)O: ΔH -238.2 kJ/mol
  broken: C-C in CC(O)c1cccs1 433.6, O-O in hydrogen peroxide (OO) 209.5
  formed: C-O in 2-hydroxythiophene (Oc1cccs1) 462.6, C-O in CC(O)O 418.7